## Calculated enthalpies of homolysis (gas phase, 298.15 K, from a machine-learned potential, ±2 kJ/mol)

### CC1NCCC2CCC21

bond	radicals formed	enthalpy of homolysis (kJ/mol)
C-H	[CH2]C1NCCC2CCC21 + hydrogen atom, [H]	427
C-H	CC1NCCC2[CH]CC21 + hydrogen atom, [H]	425
C-H	CC1NCCC2C[CH]C21 + hydrogen atom, [H]	424
C-H	CC1NCC[C]2CCC21 + hydrogen atom, [H]	418
C-H	CC1NCCC2CC[C]21 + hydrogen atom, [H]	418
C-H	CC1NC[CH]C2CCC21 + hydrogen atom, [H]	410
N-H	CC1[N]CCC2CCC21 + hydrogen atom, [H]	398
C-H	CC1N[CH]CC2CCC21 + hydrogen atom, [H]	386
C-H	C[C]1NCCC2CCC12 + hydrogen atom, [H]	375
C-C	methyl radical, [CH3] + [CH]1NCCC2CCC12	347

### OCCSCC1CC1

bond	radicals formed	enthalpy of homolysis (kJ/mol)
C-H	OCCSCC1[CH]C1 + hydrogen atom, [H]	455
C-H	OCCSC[C]1CC1 + hydrogen atom, [H]	446
O-H	[O]CCSCC1CC1 + hydrogen atom, [H]	446
C-O	hydroxyl radical, [OH] + [CH2]CSCC1CC1	397
C-H	OC[CH]SCC1CC1 + hydrogen atom, [H]	395
C-H	O[CH]CSCC1CC1 + hydrogen atom, [H]	390
C-H	OCCS[CH]C1CC1 + hydrogen atom, [H]	385
C-C	[CH2]SCCO + [CH]1CC1	383
C-C	[CH2]O + [CH2]SCC1CC1	339
C-S	[CH2]CO + [S]CC1CC1	317
C-S	OCC[S] + [CH2]C1CC1	299